## Conformers, calculated (isolated molecules, atoms numbered as in the SMILES, hydrogens last, ±0.4 kJ/mol)

### C=CC/N=C(/COC(C)=O)OC

conformer,shape,energy above the lowest (kJ/mol)
1,C1-C2-C3-N4 3°; C2-C3-N4-C5 -177°; N4-C5-C6-O7 4°; C5-C6-O7-C8 76°; C6-O7-C8-C9 -170°,0.00
2,C1-C2-C3-N4 0°; C2-C3-N4-C5 179°; N4-C5-C6-O7 -114°; C5-C6-O7-C8 -176°; C6-O7-C8-C9 -178°,0.18
3,C1-C2-C3-N4 6°; C2-C3-N4-C5 -89°; N4-C5-C6-O7 -112°; C5-C6-O7-C8 -176°; C6-O7-C8-C9 -178°,1.02
4,C1-C2-C3-N4 -130°; C2-C3-N4-C5 167°; N4-C5-C6-O7 -113°; C5-C6-O7-C8 -176°; C6-O7-C8-C9 -179°,1.19
5,C1-C2-C3-N4 0°; C2-C3-N4-C5 -170°; N4-C5-C6-O7 -32°; C5-C6-O7-C8 -68°; C6-O7-C8-C9 172°,1.46

### C=CC/N=C(\COC(C)=O)OC

conformer,shape,energy above the lowest (kJ/mol)
1,C1-C2-C3-N4 10°; C2-C3-N4-C5 -88°; N4-C5-C6-O7 169°; C5-C6-O7-C8 -70°; C6-O7-C8-C9 177°,0.00
2,C1-C2-C3-N4 -126°; C2-C3-N4-C5 79°; N4-C5-C6-O7 158°; C5-C6-O7-C8 -67°; C6-O7-C8-C9 177°,1.59
3,C1-C2-C3-N4 -135°; C2-C3-N4-C5 114°; N4-C5-C6-O7 -51°; C5-C6-O7-C8 -70°; C6-O7-C8-C9 180°,2.23
4,C1-C2-C3-N4 -1°; C2-C3-N4-C5 173°; N4-C5-C6-O7 165°; C5-C6-O7-C8 -70°; C6-O7-C8-C9 176°,2.62
5,C1-C2-C3-N4 130°; C2-C3-N4-C5 -88°; N4-C5-C6-O7 175°; C5-C6-O7-C8 -73°; C6-O7-C8-C9 175°,3.45

### COc1nccn1CCc1scc2c1CCC[C@H](NN)[C@@H]2N(C)C

conformer,shape,energy above the lowest (kJ/mol)
1,C1-O2-C3-N4 -1°; C6-N7-C8-C9 -91°; N7-C8-C9-C10 57°; C8-C9-C10-S11 79°; C17-C18-N19-N20 78°,0.00
2,C1-O2-C3-N4 -2°; C6-N7-C8-C9 -96°; N7-C8-C9-C10 -172°; C8-C9-C10-S11 -101°; C17-C18-N19-N20 78°,8.01
3,C1-O2-C3-N4 0°; C6-N7-C8-C9 100°; N7-C8-C9-C10 -55°; C8-C9-C10-S11 -77°; C17-C18-N19-N20 -67°; hydrogen bond N20-H···N22 2.15 Å,12.49
4,C1-O2-C3-N4 2°; C6-N7-C8-C9 87°; N7-C8-C9-C10 -177°; C8-C9-C10-S11 -95°; C17-C18-N19-N20 72°,17.98
5,C1-O2-C3-N4 -2°; C6-N7-C8-C9 -94°; N7-C8-C9-C10 179°; C8-C9-C10-S11 95°; C17-C18-N19-N20 174°,20.86

### C#C[C@H]1C[C@H]1/C=C\CN

conformer,shape,energy above the lowest (kJ/mol)
1,C4-C5-C6-C7 -144°; C6-C7-C8-N9 -126°; C7-C8-N9-H19 65°,0.00
2,C4-C5-C6-C7 144°; C6-C7-C8-N9 -122°; C7-C8-N9-H19 69°,1.42
3,C4-C5-C6-C7 -69°; C6-C7-C8-N9 130°; C7-C8-N9-H19 177°,5.41
4,C4-C5-C6-C7 -76°; C6-C7-C8-N9 -117°; C7-C8-N9-H19 54°,6.47
5,C4-C5-C6-C7 150°; C6-C7-C8-N9 132°; C7-C8-N9-H19 -65°,6.72

### C#C[C@H]1C[C@@H]1/C=C/CN

conformer,shape,energy above the lowest (kJ/mol)
1,C4-C5-C6-C7 19°; C6-C7-C8-N9 -124°; C7-C8-N9-H19 -177°,0.00
2,C4-C5-C6-C7 20°; C6-C7-C8-N9 -117°; C7-C8-N9-H19 -65°,0.58
3,C4-C5-C6-C7 22°; C6-C7-C8-N9 0°; C7-C8-N9-H19 -59°,0.74
4,C4-C5-C6-C7 -95°; C6-C7-C8-N9 -122°; C7-C8-N9-H19 66°,1.66
5,C4-C5-C6-C7 -28°; C6-C7-C8-N9 5°; C7-C8-N9-H19 68°,5.34

### NS(=O)(=O)[C@H]1CC[C@H](CNO)[C@H]1C(F)(F)F

conformer,shape,energy above the lowest (kJ/mol)
1,H17-N1-S2-O3 9°; N1-S2-C5-C6 -57°; C7-C8-C9-N10 -179°; C8-C9-N10-O11 -73°; C9-N10-O11-H28 119°,0.00
2,H17-N1-S2-O3 -143°; N1-S2-C5-C6 172°; C7-C8-C9-N10 63°; C8-C9-N10-O11 77°; C9-N10-O11-H28 -125°,5.04
3,H17-N1-S2-O3 -14°; N1-S2-C5-C6 172°; C7-C8-C9-N10 -63°; C8-C9-N10-O11 175°; C9-N10-O11-H28 123°,5.90
4,H17-N1-S2-O3 -144°; N1-S2-C5-C6 -180°; C7-C8-C9-N10 57°; C8-C9-N10-O11 53°; C9-N10-O11-H28 124°,7.19
5,H17-N1-S2-O3 -17°; N1-S2-C5-C6 180°; C7-C8-C9-N10 -63°; C8-C9-N10-O11 -178°; C9-N10-O11-H28 124°,8.95